A molecule relaxed and distorted: calculated positions (Å); atoms in the order of the SMILES, hydrogens last

**CC(C)(C)C[C@@H](O)CC(=O)O**

4.263 eV higher:
atom  x (Å)   y (Å)   z (Å)
C1    -1.490  1.640   0.151
C2    -0.128  1.565   -0.492
C3    0.780   2.762   -0.256
C4    -0.253  1.320   -2.095
C5    0.675   0.383   0.045
C6    -0.021  -0.864  0.268
O7    -0.273  -1.391  -1.037
C8    0.857   -1.921  1.009
C9    0.175   -3.317  1.159
O10   -0.730  -3.681  0.625
O11   0.790   -4.090  2.105
H12   -2.005  2.559   -0.401
H13   -1.530  1.609   1.112
H14   -2.086  0.754   -0.219
H15   1.622   2.705   -0.546
H16   0.734   2.876   0.910
H17   0.245   3.822   -0.656
H18   -0.784  2.155   -2.388
H19   0.723   1.322   -2.360
H20   -0.644  0.467   -2.286
H21   1.020   0.634   1.111
H22   1.531   0.271   -0.479
H23   -0.909  -0.865  0.867
H24   -0.810  -2.156  -0.781
H25   1.781   -2.080  0.356
H26   1.124   -1.506  1.985
H27   0.434   -4.879  2.240

Relaxed:
atom  x (Å)   y (Å)   z (Å)
C1    -1.540  1.636   0.086
C2    -0.139  1.530   -0.510
C3    0.629   2.817   -0.207
C4    -0.242  1.378   -2.028
C5    0.644   0.370   0.127
C6    -0.058  -0.968  0.267
O7    -0.369  -1.470  -1.021
C8    0.838   -1.947  1.018
C9    0.194   -3.288  1.211
O10   -0.811  -3.672  0.662
O11   0.871   -4.058  2.079
H12   -2.037  2.534   -0.284
H13   -1.503  1.700   1.177
H14   -2.155  0.779   -0.187
H15   1.650   2.759   -0.589
H16   0.680   3.001   0.868
H17   0.142   3.673   -0.675
H18   -0.754  2.244   -2.452
H19   0.752   1.321   -2.476
H20   -0.787  0.478   -2.300
H21   0.939   0.678   1.136
H22   1.569   0.215   -0.437
H23   -0.980  -0.839  0.844
H24   -0.823  -2.308  -0.881
H25   1.763   -2.105  0.457
H26   1.120   -1.558  1.997
H27   0.406   -4.903  2.118